**Computed proton affinities (gas phase, 298.15 K, ±0.5 kcal/mol)**

COC(=O)CC(N)O:

ion formed: atom, proton affinity (kcal/mol)
COC(=O)CC([NH3+])O: N, 220.0

COC(C)N:

COC(C)[NH3+]: N, 216.3

COCC(N)CC(C)=O:

COCC([NH3+])CC(C)=O: N, 232.0

COCC(N)CC1CC1:

COCC([NH3+])CC1CC1: N, 229.6

COCC(N)CCCl:

COCC([NH3+])CCCl: N, 226.8

COCC(N)CCO:

COCC([NH3+])CCO: N, 233.1